Computed isomers (gas phase, 298.15 K)

C7H9F3O3 (±0.01 eV)

isomer: ΔH relative to the lowest isomer listed (eV)
- CC/C=C/C(=O)OCOC(F)(F)F: 0.000
- CC/C=C\C(=O)OCOC(F)(F)F: 0.081

C10H8N2O2 (±0.03 eV)

- NC(=O)c1coc(-c2ccccc2)n1: 0.000
- COC(=O)c1cccc2ncncc12: 0.330
- COC(=O)c1cnc2cnccc2c1: 0.398
- COC(=O)c1cccc2cncnc12: 0.441
- O=C(Nc1ccccc1)c1cocn1: 0.450
- COC(=O)c1ncc2ccccc2n1: 0.466
- COC(=O)c1cccc2nccnc12: 0.584
- O=C(Oc1ccn[nH]1)c1ccccc1: 0.952
- NC(=O)c1cc(-c2ccccc2)on1: 1.125
- CC(=O)Oc1cc2ccccc2nn1: 1.149
- NC(=O)c1cc(-c2ccccc2)no1: 1.222
- O=C(Nc1ccccc1)c1ccno1: 1.582

C5H11BrN2O4S2 (±0.01 eV)

- NS(=O)(=O)[C@]1(NO)COCC[C@@]1(S)Br: 0.000
- NS(=O)(=O)[C@]1(NO)COCC[C@]1(S)Br: 0.075

C11H16S (±0.01 eV)

- CC(C)[C@H]1CC[C@@H]1c1cccs1: 0.000
- CC(C)[C@H]1CC[C@H]1c1cccs1: 0.083

C6H13NSi (±0.008 eV)

- [SiH3][C@H]1C[N@]1C1CCC1: 0.000
- [SiH3][C@H]1C[N@@]1C1CCC1: 0.080

C6H12O2S (±0.008 eV)

- COCC/C(O)=C/SC: 0.000
- COCC/C(O)=C\SC: 0.073

C8H11NO2 (±0.02 eV)

- CC#CCOC(=O)/C=C/CN: 0.000
- CC#C[C@H]1CC[C@H]([N+](=O)[O-])C1: 1.867

C10H21N (±0.009 eV)

- C/N=C(\CC(C)(C)C)C(C)C: 0.000
- C/N=C(/CC(C)(C)C)C(C)C: 0.079